Vibrations, computed (gas phase, harmonic)

**CC(=O)Nc1nc2c(cc1[P@@](CF)C[C@@H](C)CCl)CCNC2, C15H22ClFN3OP**

Frequencies (harmonic, cm-1): 15, 20, 34, 43, 58, 69, 80, 85, 88, 107, 108, 124, 137, 181, 193, 218, 232, 239, 258, 272, 283, 311, 332, 350, 364, 384, 402, 420, 465, 473, 478, 523, 537, 557, 588, 604, 650, 660, 677, 686, 715, 752, 761, 768, 812, 819, 832, 852, 882, 897, 924, 942, 953, 976, 987, 1002, 1013, 1019, 1024, 1054, 1060, 1074, 1076, 1095, 1123, 1176, 1205, 1208, 1212, 1220, 1246, 1247, 1256, 1262, 1268, 1289, 1294, 1300, 1316, 1322, 1338, 1360, 1365, 1390, 1398, 1410, 1416, 1436, 1453, 1464, 1476, 1477, 1478, 1486, 1490, 1494, 1495, 1500, 1511, 1511, 1531, 1613, 1632, 1765, 2938, 2942, 3024, 3028, 3037, 3040, 3052, 3060, 3081, 3084, 3095, 3097, 3100, 3101, 3127, 3128, 3145, 3147, 3174, 3187, 3548, 3600
Zero-point energy: 227.0 kcal/mol
Entropy at 298.15 K (vibrations below 60 cm^-1 counted as 60): 678.5 J/(mol K)
Rotational constants (GHz): 0.270, 0.155, 0.134

**CC(=O)Nc1nc2c(cc1[P@@](CF)C[C@H](C)CCl)CCNC2, C15H22ClFN3OP**

Frequencies (harmonic, cm-1): 17, 43, 48, 54, 60, 66, 75, 84, 89, 102, 113, 125, 152, 167, 194, 219, 224, 230, 246, 275, 292, 313, 330, 333, 355, 394, 396, 435, 464, 482, 500, 515, 524, 554, 565, 608, 641, 662, 694, 696, 703, 741, 754, 763, 810, 817, 826, 864, 872, 883, 916, 935, 948, 975, 977, 997, 1005, 1016, 1025, 1047, 1056, 1067, 1094, 1116, 1147, 1164, 1175, 1196, 1201, 1224, 1247, 1255, 1260, 1265, 1270, 1294, 1308, 1317, 1324, 1335, 1342, 1365, 1371, 1383, 1395, 1404, 1414, 1423, 1458, 1464, 1469, 1475, 1479, 1481, 1485, 1496, 1497, 1500, 1504, 1508, 1525, 1610, 1629, 1755, 3018, 3024, 3034, 3036, 3037, 3045, 3049, 3056, 3069, 3093, 3099, 3102, 3104, 3110, 3112, 3119, 3134, 3162, 3174, 3190, 3512, 3618
Zero-point energy: 227.1 kcal/mol
Entropy at 298.15 K (vibrations below 60 cm^-1 counted as 60): 679.6 J/(mol K)
Rotational constants (GHz): 0.348, 0.147, 0.126

**CSC[C@@H]1CO1, C4H8OS**

Frequencies (harmonic, cm-1): 70, 106, 180, 220, 255, 371, 444, 714, 762, 797, 858, 897, 958, 980, 1012, 1101, 1106, 1160, 1172, 1240, 1269, 1289, 1365, 1432, 1456, 1475, 1490, 1532, 3046, 3052, 3104, 3113, 3142, 3142, 3157, 3208
Zero-point energy: 72.4 kcal/mol
Entropy at 298.15 K (vibrations below 60 cm^-1 counted as 60): 352.8 J/(mol K)
Rotational constants (GHz): 6.223, 1.796, 1.502

**CO[C@@]1(SC)c2cn([C@@H](O)[C@H]3CCSC3)cc2C[C@@]1(NN)P(C)C, C16H28N3O2PS2**

Frequencies (harmonic, cm-1): 17, 19, 38, 54, 72, 74, 88, 102, 114, 126, 135, 138, 143, 160, 160, 186, 195, 202, 212, 224, 228, 241, 245, 250, 264, 290, 294, 301, 305, 332, 359, 377, 385, 394, 427, 458, 498, 511, 536, 568, 592, 616, 624, 683, 692, 696, 713, 723, 726, 734, 741, 770, 784, 799, 808, 828, 842, 847, 857, 876, 887, 911, 915, 930, 944, 959, 969, 971, 984, 988, 992, 1023, 1037, 1041, 1044, 1088, 1119, 1127, 1131, 1139, 1154, 1164, 1185, 1188, 1195, 1212, 1214, 1225, 1235, 1257, 1282, 1292, 1310, 1311, 1315, 1322, 1328, 1340, 1358, 1365, 1384, 1406, 1421, 1438, 1460, 1466, 1466, 1468, 1468, 1476, 1483, 1486, 1490, 1491, 1493, 1493, 1511, 1518, 1525, 1561, 1610, 1669, 3020, 3028, 3033, 3049, 3050, 3054, 3054, 3061, 3070, 3085, 3088, 3098, 3102, 3108, 3109, 3120, 3138, 3140, 3144, 3148, 3149, 3164, 3251, 3278, 3441, 3524, 3567, 3615
Zero-point energy: 273.9 kcal/mol
Entropy at 298.15 K (vibrations below 60 cm^-1 counted as 60): 731.8 J/(mol K)
Rotational constants (GHz): 0.400, 0.105, 0.100

**C#C[C@@H]1CCc2nnc(O)nc2S1, C8H7N3OS**

Frequencies (harmonic, cm-1): 35, 80, 147, 159, 200, 266, 276, 338, 358, 398, 447, 454, 483, 524, 541, 550, 621, 657, 662, 680, 702, 720, 773, 810, 887, 931, 947, 972, 1071, 1089, 1108, 1163, 1185, 1212, 1224, 1286, 1312, 1316, 1375, 1391, 1397, 1480, 1485, 1491, 1566, 1582, 2173, 3049, 3054, 3074, 3106, 3115, 3460, 3785
Zero-point energy: 90.3 kcal/mol
Entropy at 298.15 K (vibrations below 60 cm^-1 counted as 60): 429.8 J/(mol K)
Rotational constants (GHz): 1.491, 0.498, 0.441

**CCCNCC(C)C, C7H17N**

Frequencies (harmonic, cm-1): 54, 62, 98, 139, 148, 220, 230, 241, 253, 294, 373, 405, 458, 523, 762, 797, 843, 896, 916, 933, 944, 969, 986, 1046, 1083, 1118, 1145, 1168, 1177, 1209, 1229, 1261, 1301, 1316, 1330, 1343, 1374, 1395, 1405, 1417, 1419, 1436, 1492, 1494, 1496, 1499, 1509, 1510, 1510, 1516, 1520, 1528, 2930, 2935, 3000, 3025, 3027, 3029, 3034, 3036, 3044, 3080, 3096, 3102, 3110, 3111, 3118, 3132, 3493
Zero-point energy: 147.4 kcal/mol
Entropy at 298.15 K (vibrations below 60 cm^-1 counted as 60): 425.0 J/(mol K)
Rotational constants (GHz): 5.916, 0.676, 0.635